# Bonds broken and formed, computed (isolated molecules, 298.15 K, bond dissociation enthalpies in kJ/mol, ±2 kJ/mol)

CP(C)(=O)c1ccc(F)o1 + chloromethane, CCl -> fluoromethane, CF + CP(C)(=O)c1ccc(Cl)o1
Broken: F-C in CP(C)(=O)c1ccc(F)o1 546, C-Cl in chloromethane, CCl 350
Formed: F-C in fluoromethane, CF 461, C-Cl in CP(C)(=O)c1ccc(Cl)o1 422
ΔH = 896 - 883 = 13 kJ/mol